## Reaction enthalpies from bond strengths (calculated, isolated molecules, 298.15 K, bond dissociation enthalpies in kJ/mol, from a machine-learned potential, ±3 kJ/mol)

[N-]=[N+]=CC(=O)Cc1ccc([N+](=O)[O-])cc1 + hydrogen sulfide (S) → O=[N+]([O-])c1ccc(S)cc1 + CC(=O)C=[N+]=[N-]: ΔH 19.1 kJ/mol
  broken: C-C in [N-]=[N+]=CC(=O)Cc1ccc([N+](=O)[O-])cc1 410.0, S-H in hydrogen sulfide (S) 380.5
  formed: C-S in O=[N+]([O-])c1ccc(S)cc1 369.8, C-H in CC(=O)C=[N+]=[N-] 401.6

CS(=O)(=O)CC(=O)Nc1ccccc1 + chlorine (ClCl) → hydrogen chloride (Cl) + CS(=O)(=O)CC(=O)Nc1cccc(Cl)c1: ΔH -121.8 kJ/mol
  broken: H-C in CS(=O)(=O)CC(=O)Nc1ccccc1 471.7, Cl-Cl in chlorine (ClCl) 242.0
  formed: H-Cl in hydrogen chloride (Cl) 431.1, C-Cl in CS(=O)(=O)CC(=O)Nc1cccc(Cl)c1 404.4